# Proton affinities (calculated, gas phase, 298.15 K, machine-learned potential, ±1.9 kJ/mol)

## CC(C)CC(O)=CC(C)(C)C

ion formed	atom	proton affinity (kJ/mol)
CC(C)CC([OH2+])=CC(C)(C)C	O	796.5

## CC(C)CC(O)=CC=O

ion formed	atom	proton affinity (kJ/mol)
CC(C)CC(O)=CC=[OH+]	O	855.3

## CC(O)=CB(O)O

ion formed	atom	proton affinity (kJ/mol)
CC(O)=CB(O)[OH2+]	O	809.4

## CC(O)=CBr

ion formed	atom	proton affinity (kJ/mol)
CC([OH2+])=CBr	O	731.0